## Calculated bond strengths of Cc1cc(C(N)=O)no1 (isolated molecules, 298.15 K, from a machine-learned potential, ±0.02 eV)

| bond | radicals formed | bond dissociation enthalpy (eV) |
| --- | --- | --- |
| C-C | [CH3] + NC(=O)c1c[c]on1 | 4.933 |
| C-C | Cc1c[c]no1 + N[C]=O | 4.607 |
| C-N | Cc1cc([C]=O)no1 + [NH2] | 4.496 |
| C-H | [CH2]c1cc(C(N)=O)no1 + [H] | 3.920 |
| C-H | Cc1[c]c(C(N)=O)no1 + [H] | 5.334 |
| N-H | Cc1cc(C([NH])=O)no1 + [H] | 5.037 |